## Geometry and vibrations (computed, gas phase, Å, at the energy minimum)

### O/N=C\O/N=C\[C@@H]1CCCSC1, C7H12N2O2S

24
O/N=C\O/N=C\[C@@H]1CCCSC1
O 1.9779 -1.8619 1.9051
N 2.1243 -1.0447 3.0414
C 1.5338 0.0665 2.8733
O 0.8677 0.3755 1.7398
N 0.3269 1.6813 1.8427
C -0.3037 1.9915 0.7770
C -0.5244 1.1888 -0.4775
C -1.3874 -0.0531 -0.2075
C -1.7577 -0.7914 -1.4901
C -0.5340 -1.2714 -2.2550
S 0.5130 0.0986 -2.7943
C 0.7961 0.8214 -1.1651
H 2.4666 -2.6453 2.1650
H 1.5529 0.8091 3.6550
H -0.7264 2.9875 0.8413
H -1.0742 1.8364 -1.1648
H -2.2968 0.2494 0.3146
H -0.8418 -0.7243 0.4573
H -2.3778 -1.6535 -1.2343
H -2.3506 -0.1419 -2.1376
H 0.0628 -1.9476 -1.6396
H -0.8187 -1.8024 -3.1620
H 1.3645 0.1233 -0.5534
H 1.4070 1.7082 -1.3312

Frequencies (harmonic, cm-1): 36, 57, 66, 116, 122, 186, 203, 228, 308, 326, 352, 389, 391, 438, 501, 557, 563, 680, 694, 761, 797, 827, 844, 886, 887, 902, 919, 927, 960, 980, 1026, 1067, 1096, 1110, 1120, 1201, 1220, 1252, 1272, 1303, 1314, 1324, 1339, 1353, 1372, 1387, 1391, 1401, 1470, 1476, 1485, 1504, 1686, 1737, 3030, 3040, 3042, 3047, 3066, 3076, 3100, 3111, 3126, 3168, 3244, 3848
Zero-point energy: 512.6 kJ/mol
Entropy at 298.15 K (vibrations below 60 cm^-1 counted as 60): 461.2 J/(mol K)
Rotational constants (GHz): 1.234, 0.496, 0.437

### O=C[C@@H]1C[C@@H](C(=O)O)C(=O)O1, C6H6O5

17
O=C[C@@H]1C[C@@H](C(=O)O)C(=O)O1
O -0.4269 0.1899 -3.0780
C 0.5934 0.1365 -2.4424
C 0.7416 -0.6972 -1.1801
C -0.5527 -0.8632 -0.3937
C -0.4843 0.3053 0.5772
C -1.1612 0.0614 1.9211
O -2.0502 -0.7325 2.0384
O -0.7319 0.8165 2.9324
C 0.9969 0.6075 0.6804
O 1.5416 1.2864 1.5092
O 1.6656 -0.0034 -0.3120
H 1.4987 0.6915 -2.7381
H 1.2115 -1.6436 -1.4461
H -0.5642 -1.8007 0.1563
H -1.4144 -0.8315 -1.0523
H -0.9508 1.2021 0.1574
H 0.0873 1.2750 2.6702

Frequencies (harmonic, cm-1): 43, 61, 85, 132, 188, 254, 308, 385, 434, 439, 564, 591, 626, 693, 716, 758, 761, 843, 848, 961, 985, 1023, 1050, 1097, 1112, 1193, 1208, 1238, 1278, 1298, 1327, 1362, 1373, 1406, 1435, 1504, 1788, 1816, 1849, 2969, 3043, 3090, 3105, 3166, 3571
Zero-point energy: 322.8 kJ/mol
Entropy at 298.15 K (vibrations below 60 cm^-1 counted as 60): 411.9 J/(mol K)
Rotational constants (GHz): 1.974, 0.811, 0.638

### O=C[C@@H]1C[C@H](C(=O)O)C(=O)O1, C6H6O5

17
O=C[C@@H]1C[C@H](C(=O)O)C(=O)O1
O -0.2400 0.6164 -3.6006
C -0.5701 0.8814 -2.4749
C 0.3519 0.6762 -1.2987
C 0.1757 -0.7055 -0.6616
C 0.4628 -0.4080 0.8002
C -0.2203 -1.3420 1.7910
O -0.4997 -2.4680 1.4924
O -0.4377 -0.8432 3.0070
C 0.0772 1.0509 0.9418
O -0.1350 1.6488 1.9624
O -0.0033 1.6223 -0.2697
H -1.5783 1.2516 -2.2224
H 1.3804 0.8624 -1.6045
H 0.8341 -1.4444 -1.1045
H -0.8515 -1.0558 -0.7671
H 1.5353 -0.4624 1.0125
H -0.2814 0.1195 2.9966

Frequencies (harmonic, cm-1): 60, 70, 71, 122, 206, 268, 287, 371, 395, 436, 470, 592, 626, 663, 708, 769, 775, 842, 910, 949, 999, 1037, 1085, 1106, 1136, 1191, 1224, 1234, 1266, 1301, 1328, 1358, 1369, 1409, 1436, 1503, 1793, 1817, 1849, 2959, 3043, 3074, 3096, 3164, 3561
Zero-point energy: 322.6 kJ/mol
Entropy at 298.15 K (vibrations below 60 cm^-1 counted as 60): 414.5 J/(mol K)
Rotational constants (GHz): 2.153, 0.727, 0.571

### CCc1ncc(C(=O)OC)cn1, C8H10N2O2

22
CCc1ncc(C(=O)OC)cn1
C -3.0344 2.3834 0.7513
C -1.7349 2.7528 0.0359
C -0.8724 1.5425 -0.1353
N -1.0664 0.8091 -1.2410
C -0.3206 -0.2841 -1.3668
C 0.6136 -0.6609 -0.4082
C 1.4206 -1.8853 -0.6142
O 1.3279 -2.6010 -1.5797
O 2.2694 -2.1050 0.3992
C 3.0795 -3.2774 0.2468
C 0.7284 0.1643 0.7040
N -0.0081 1.2639 0.8491
H -3.5884 1.6423 0.1771
H -2.8221 1.9694 1.7360
H -3.6652 3.2612 0.8775
H -1.1858 3.4904 0.6175
H -1.9545 3.1623 -0.9479
H -0.4590 -0.8875 -2.2544
H 2.4516 -4.1610 0.1758
H 3.6885 -3.1983 -0.6494
H 3.7011 -3.3162 1.1333
H 1.4310 -0.0649 1.4934

Frequencies (harmonic, cm-1): 23, 51, 63, 130, 139, 158, 213, 230, 310, 322, 358, 384, 402, 492, 532, 650, 654, 771, 800, 802, 828, 855, 984, 994, 1002, 1010, 1062, 1077, 1092, 1162, 1186, 1212, 1227, 1261, 1290, 1320, 1335, 1372, 1408, 1419, 1471, 1484, 1494, 1497, 1507, 1508, 1521, 1596, 1641, 1786, 3044, 3069, 3075, 3116, 3128, 3139, 3153, 3185, 3192, 3198
Zero-point energy: 462.8 kJ/mol
Entropy at 298.15 K (vibrations below 60 cm^-1 counted as 60): 449.1 J/(mol K)
Rotational constants (GHz): 3.008, 0.447, 0.406

### CC(C)(C)CNc1cccc(Br)c1, C11H16BrN

29
CC(C)(C)CNc1cccc(Br)c1
C -2.6994 0.6313 -0.4545
C -1.6654 -0.0919 -1.3170
C -1.7414 0.4544 -2.7408
C -1.9530 -1.5908 -1.3305
C -0.2478 0.1748 -0.8063
N -0.0523 -0.2790 0.5555
C 1.1615 -0.0672 1.1925
C 1.2408 -0.2112 2.5862
C 2.4448 -0.0430 3.2452
C 3.6114 0.2677 2.5466
C 3.5186 0.4071 1.1732
Br 5.0736 0.8401 0.1857
C 2.3226 0.2537 0.4823
H -2.7747 0.2054 0.5474
H -2.4589 1.6915 -0.3608
H -3.6875 0.5484 -0.9079
H -2.7252 0.2633 -3.1700
H -0.9963 -0.0208 -3.3803
H -1.5680 1.5313 -2.7578
H -1.2489 -2.1128 -1.9798
H -1.8701 -2.0198 -0.3329
H -2.9606 -1.7791 -1.7033
H -0.0265 1.2470 -0.9064
H 0.4522 -0.3608 -1.4521
H -0.8402 -0.1073 1.1580
H 0.3468 -0.4628 3.1422
H 2.4837 -0.1556 4.3196
H 4.5543 0.3988 3.0536
H 2.3058 0.3875 -0.5876

Frequencies (harmonic, cm-1): 29, 46, 70, 134, 163, 165, 214, 242, 249, 265, 275, 306, 316, 342, 384, 414, 434, 455, 462, 554, 580, 611, 682, 692, 773, 780, 856, 879, 910, 941, 949, 957, 962, 966, 980, 1005, 1049, 1080, 1090, 1114, 1149, 1183, 1226, 1251, 1284, 1294, 1312, 1330, 1353, 1387, 1405, 1405, 1433, 1452, 1486, 1491, 1492, 1498, 1510, 1519, 1521, 1527, 1540, 1621, 1650, 2961, 3023, 3027, 3032, 3049, 3095, 3102, 3104, 3105, 3110, 3118, 3173, 3196, 3222, 3225, 3604
Zero-point energy: 651.0 kJ/mol
Entropy at 298.15 K (vibrations below 60 cm^-1 counted as 60): 493.4 J/(mol K)
Rotational constants (GHz): 1.073, 0.237, 0.203

### CO[C@@H]1C[C@@H](C(C)C)CC[C@@]1(Cl)B(O)OCO, C11H22BClO4

39
CO[C@@H]1C[C@@H](C(C)C)CC[C@@]1(Cl)B(O)OCO
C 3.6661 -0.9222 0.9986
O 2.2868 -0.9853 1.2745
C 1.4927 -0.9933 0.1008
C 1.1987 0.4355 -0.3611
C 0.4224 1.2222 0.6943
C 0.2108 2.6852 0.2743
C -0.7237 2.8538 -0.9208
C -0.2776 3.5383 1.4405
C -0.8661 0.4791 1.0464
C -0.5793 -0.9519 1.5053
C 0.1763 -1.6920 0.4127
Cl 0.5374 -3.3863 0.9789
B -0.6869 -2.0014 -0.8850
O -0.0655 -2.1041 -2.0876
O -2.0375 -2.1729 -0.7103
C -2.8902 -2.3363 -1.8143
O -2.4893 -3.3782 -2.6662
H 3.9861 -1.7855 0.4079
H 4.1831 -0.9319 1.9541
H 3.9357 -0.0083 0.4607
H 2.0115 -1.5464 -0.6881
H 0.6402 0.3878 -1.2994
H 2.1422 0.9396 -0.5847
H 1.0428 1.2380 1.5963
H 1.1964 3.0623 -0.0198
H -0.4066 2.2637 -1.7800
H -0.7530 3.8986 -1.2302
H -1.7427 2.5611 -0.6650
H 0.3789 3.4385 2.3053
H -0.3125 4.5914 1.1608
H -1.2836 3.2477 1.7459
H -1.4091 1.0040 1.8334
H -1.5268 0.4485 0.1738
H -1.5081 -1.4764 1.7231
H 0.0290 -0.9423 2.4105
H -0.6277 -2.5193 -2.7508
H -3.8844 -2.5137 -1.4111
H -2.8874 -1.4387 -2.4308
H -2.5792 -4.2092 -2.1930

Frequencies (harmonic, cm-1): 36, 41, 47, 51, 69, 90, 134, 139, 150, 172, 174, 190, 213, 234, 249, 252, 255, 277, 296, 312, 345, 379, 384, 402, 446, 469, 486, 518, 564, 589, 634, 676, 716, 729, 789, 839, 858, 867, 921, 933, 935, 972, 981, 994, 1012, 1038, 1050, 1056, 1069, 1082, 1108, 1136, 1148, 1155, 1169, 1184, 1187, 1215, 1220, 1240, 1268, 1277, 1284, 1292, 1326, 1341, 1350, 1365, 1368, 1373, 1392, 1400, 1402, 1405, 1409, 1419, 1426, 1478, 1481, 1488, 1494, 1496, 1500, 1504, 1506, 1514, 1516, 1518, 1545, 2997, 3004, 3014, 3025, 3027, 3029, 3034, 3038, 3054, 3058, 3068, 3076, 3082, 3102, 3106, 3107, 3113, 3113, 3127, 3135, 3783, 3830
Zero-point energy: 884.9 kJ/mol
Entropy at 298.15 K (vibrations below 60 cm^-1 counted as 60): 596.8 J/(mol K)
Rotational constants (GHz): 0.495, 0.320, 0.234